Bond dissociation enthalpies (calculated, gas phase, 298.15 K, machine-learned potential, ±2 kJ/mol)

COC(=O)CC(Cc1ccccc1)C(=O)NCF:

{"bond": "C-H", "radicals_formed": "COC(=O)CC(Cc1[c]cccc1)C(=O)NCF + [H] (hydrogen atom)", "bond_dissociation_enthalpy_kj_per_mol": 473.6}
{"bond": "C-H", "radicals_formed": "COC(=O)CC(Cc1c[c]ccc1)C(=O)NCF + [H] (hydrogen atom)", "bond_dissociation_enthalpy_kj_per_mol": 473.0}
{"bond": "C-H", "radicals_formed": "COC(=O)CC(Cc1cc[c]cc1)C(=O)NCF + [H] (hydrogen atom)", "bond_dissociation_enthalpy_kj_per_mol": 472.6}
{"bond": "C-F", "radicals_formed": "[CH2]NC(=O)C(CC(=O)OC)Cc1ccccc1 + [F] (fluorine atom)", "bond_dissociation_enthalpy_kj_per_mol": 457.2}
{"bond": "N-H", "radicals_formed": "COC(=O)CC(Cc1ccccc1)C(=O)[N]CF + [H] (hydrogen atom)", "bond_dissociation_enthalpy_kj_per_mol": 453.2}
{"bond": "C-C", "radicals_formed": "[CH2]C(CC(=O)OC)C(=O)NCF + [c]1ccccc1 (phenyl radical)", "bond_dissociation_enthalpy_kj_per_mol": 439.4}
{"bond": "C-N", "radicals_formed": "COC(=O)CC(Cc1ccccc1)C([NH])=O + [CH2]F", "bond_dissociation_enthalpy_kj_per_mol": 424.8}
{"bond": "C-O", "radicals_formed": "C[O] (methoxy radical) + O=[C]CC(Cc1ccccc1)C(=O)NCF", "bond_dissociation_enthalpy_kj_per_mol": 423.1}
{"bond": "C-H", "radicals_formed": "[CH2]OC(=O)CC(Cc1ccccc1)C(=O)NCF + [H] (hydrogen atom)", "bond_dissociation_enthalpy_kj_per_mol": 416.5}
{"bond": "C-H", "radicals_formed": "COC(=O)CC(Cc1ccccc1)C(=O)N[CH]F + [H] (hydrogen atom)", "bond_dissociation_enthalpy_kj_per_mol": 412.5}
{"bond": "C-N", "radicals_formed": "COC(=O)CC([C]=O)Cc1ccccc1 + [NH]CF", "bond_dissociation_enthalpy_kj_per_mol": 409.2}
{"bond": "C-C", "radicals_formed": "CO[C]=O + [CH2]C(Cc1ccccc1)C(=O)NCF", "bond_dissociation_enthalpy_kj_per_mol": 399.3}
{"bond": "C-H", "radicals_formed": "COC(=O)[CH]C(Cc1ccccc1)C(=O)NCF + [H] (hydrogen atom)", "bond_dissociation_enthalpy_kj_per_mol": 392.3}
{"bond": "C-H", "radicals_formed": "COC(=O)C[C](Cc1ccccc1)C(=O)NCF + [H] (hydrogen atom)", "bond_dissociation_enthalpy_kj_per_mol": 391.2}
{"bond": "C-C", "radicals_formed": "COC(=O)C[CH]Cc1ccccc1 + O=[C]NCF", "bond_dissociation_enthalpy_kj_per_mol": 375.5}
{"bond": "C-H", "radicals_formed": "COC(=O)CC([CH]c1ccccc1)C(=O)NCF + [H] (hydrogen atom)", "bond_dissociation_enthalpy_kj_per_mol": 373.4}
{"bond": "C-O", "radicals_formed": "[CH3] (methyl radical) + [O]C(=O)CC(Cc1ccccc1)C(=O)NCF", "bond_dissociation_enthalpy_kj_per_mol": 369.8}
{"bond": "C-C", "radicals_formed": "[CH2]C(=O)OC + O=C([CH]Cc1ccccc1)NCF", "bond_dissociation_enthalpy_kj_per_mol": 341.4}
{"bond": "C-C", "radicals_formed": "COC(=O)C[CH]C(=O)NCF + [CH2]c1ccccc1 (benzyl radical)", "bond_dissociation_enthalpy_kj_per_mol": 307.4}

COC(C)=NCC(F)F:

{"bond": "C-F", "radicals_formed": "COC(C)=NC[CH]F + [F] (fluorine atom)", "bond_dissociation_enthalpy_kj_per_mol": 510.9}
{"bond": "C-H", "radicals_formed": "COC(C)=NC[C](F)F + [H] (hydrogen atom)", "bond_dissociation_enthalpy_kj_per_mol": 429.9}
{"bond": "C-H", "radicals_formed": "[CH2]OC(C)=NCC(F)F + [H] (hydrogen atom)", "bond_dissociation_enthalpy_kj_per_mol": 425.8}
{"bond": "C-O", "radicals_formed": "C[O] (methoxy radical) + C[C]=NCC(F)F", "bond_dissociation_enthalpy_kj_per_mol": 407.5}
{"bond": "C-H", "radicals_formed": "[CH2]C(=NCC(F)F)OC + [H] (hydrogen atom)", "bond_dissociation_enthalpy_kj_per_mol": 403.5}
{"bond": "C-C", "radicals_formed": "CO[C]=NCC(F)F + [CH3] (methyl radical)", "bond_dissociation_enthalpy_kj_per_mol": 402.3}
{"bond": "C-H", "radicals_formed": "COC(C)=N[CH]C(F)F + [H] (hydrogen atom)", "bond_dissociation_enthalpy_kj_per_mol": 372.6}
{"bond": "C-C", "radicals_formed": "[CH2]N=C(C)OC + F[CH]F", "bond_dissociation_enthalpy_kj_per_mol": 355.6}
{"bond": "C-N", "radicals_formed": "COC(C)=[N] + [CH2]C(F)F", "bond_dissociation_enthalpy_kj_per_mol": 344.8}
{"bond": "C-O", "radicals_formed": "[CH3] (methyl radical) + CC([O])=NCC(F)F", "bond_dissociation_enthalpy_kj_per_mol": 310.5}

C#CC1CC(C(F)(F)F)CO1:

{"bond": "C-H", "radicals_formed": "[C]#CC1CC(C(F)(F)F)CO1 + [H] (hydrogen atom)", "bond_dissociation_enthalpy_kj_per_mol": 556.4}
{"bond": "C-F", "radicals_formed": "C#CC1CC([C](F)F)CO1 + [F] (fluorine atom)", "bond_dissociation_enthalpy_kj_per_mol": 534.3}
{"bond": "C-C", "radicals_formed": "[C]#C + FC(F)(F)C1C[CH]OC1", "bond_dissociation_enthalpy_kj_per_mol": 496.8}
{"bond": "C-H", "radicals_formed": "C#CC1[CH]C(C(F)(F)F)CO1 + [H] (hydrogen atom)", "bond_dissociation_enthalpy_kj_per_mol": 421.5}
{"bond": "C-H", "radicals_formed": "C#CC1C[C](C(F)(F)F)CO1 + [H] (hydrogen atom)", "bond_dissociation_enthalpy_kj_per_mol": 418.0}
{"bond": "C-C", "radicals_formed": "C#CC1C[CH]CO1 + F[C](F)F", "bond_dissociation_enthalpy_kj_per_mol": 413.1}
{"bond": "C-H", "radicals_formed": "C#CC1CC(C(F)(F)F)[CH]O1 + [H] (hydrogen atom)", "bond_dissociation_enthalpy_kj_per_mol": 398.4}
{"bond": "C-H", "radicals_formed": "C#C[C]1CC(C(F)(F)F)CO1 + [H] (hydrogen atom)", "bond_dissociation_enthalpy_kj_per_mol": 351.1}

Nc1ccc(C2COC2=O)cc1:

{"bond": "C-H", "radicals_formed": "Nc1[c]cc(C2COC2=O)cc1 + [H] (hydrogen atom)", "bond_dissociation_enthalpy_kj_per_mol": 474.8}
{"bond": "C-H", "radicals_formed": "Nc1c[c]c(C2COC2=O)cc1 + [H] (hydrogen atom)", "bond_dissociation_enthalpy_kj_per_mol": 471.2}
{"bond": "C-N", "radicals_formed": "[NH2] (amino radical) + O=C1OCC1c1cc[c]cc1", "bond_dissociation_enthalpy_kj_per_mol": 438.9}
{"bond": "C-C", "radicals_formed": "Nc1cc[c]cc1 + O=C1[CH]CO1", "bond_dissociation_enthalpy_kj_per_mol": 433.9}
{"bond": "C-H", "radicals_formed": "Nc1ccc(C2[CH]OC2=O)cc1 + [H] (hydrogen atom)", "bond_dissociation_enthalpy_kj_per_mol": 424.5}
{"bond": "N-H", "radicals_formed": "[NH]c1ccc(C2COC2=O)cc1 + [H] (hydrogen atom)", "bond_dissociation_enthalpy_kj_per_mol": 382.8}
{"bond": "C-H", "radicals_formed": "Nc1ccc([C]2COC2=O)cc1 + [H] (hydrogen atom)", "bond_dissociation_enthalpy_kj_per_mol": 348.5}

O=C(O)Cc1ncccc1Cc1ccccc1:

{"bond": "C-H", "radicals_formed": "O=C(O)Cc1nc[c]cc1Cc1ccccc1 + [H] (hydrogen atom)", "bond_dissociation_enthalpy_kj_per_mol": 477.8}
{"bond": "C-H", "radicals_formed": "O=C(O)Cc1ncccc1Cc1cc[c]cc1 + [H] (hydrogen atom)", "bond_dissociation_enthalpy_kj_per_mol": 473.3}
{"bond": "C-H", "radicals_formed": "O=C(O)Cc1ncccc1Cc1[c]cccc1 + [H] (hydrogen atom)", "bond_dissociation_enthalpy_kj_per_mol": 471.4}
{"bond": "C-H", "radicals_formed": "O=C(O)Cc1ncccc1Cc1c[c]ccc1 + [H] (hydrogen atom)", "bond_dissociation_enthalpy_kj_per_mol": 471.3}
{"bond": "C-H", "radicals_formed": "O=C(O)Cc1ncc[c]c1Cc1ccccc1 + [H] (hydrogen atom)", "bond_dissociation_enthalpy_kj_per_mol": 469.8}
{"bond": "O-H", "radicals_formed": "[O]C(=O)Cc1ncccc1Cc1ccccc1 + [H] (hydrogen atom)", "bond_dissociation_enthalpy_kj_per_mol": 459.5}
{"bond": "C-O", "radicals_formed": "O=[C]Cc1ncccc1Cc1ccccc1 + [OH] (hydroxyl radical)", "bond_dissociation_enthalpy_kj_per_mol": 458.5}
{"bond": "C-H", "radicals_formed": "O=C(O)Cc1n[c]ccc1Cc1ccccc1 + [H] (hydrogen atom)", "bond_dissociation_enthalpy_kj_per_mol": 453.4}
{"bond": "C-C", "radicals_formed": "[CH2]C(=O)O + [c]1ncccc1Cc1ccccc1", "bond_dissociation_enthalpy_kj_per_mol": 400.8}
{"bond": "C-C", "radicals_formed": "O=C(O)Cc1[c]cccn1 + [CH2]c1ccccc1 (benzyl radical)", "bond_dissociation_enthalpy_kj_per_mol": 386.0}
{"bond": "C-C", "radicals_formed": "[CH2]c1cccnc1CC(=O)O + [c]1ccccc1 (phenyl radical)", "bond_dissociation_enthalpy_kj_per_mol": 384.2}
{"bond": "C-H", "radicals_formed": "O=C(O)[CH]c1ncccc1Cc1ccccc1 + [H] (hydrogen atom)", "bond_dissociation_enthalpy_kj_per_mol": 358.1}
{"bond": "C-H", "radicals_formed": "O=C(O)Cc1ncccc1[CH]c1ccccc1 + [H] (hydrogen atom)", "bond_dissociation_enthalpy_kj_per_mol": 353.2}
{"bond": "C-C", "radicals_formed": "O=[C]O + [CH2]c1ncccc1Cc1ccccc1", "bond_dissociation_enthalpy_kj_per_mol": 345.8}

CC(=O)CC(CCBr)C(F)(F)F:

{"bond": "C-F", "radicals_formed": "CC(=O)CC(CCBr)[C](F)F + [F] (fluorine atom)", "bond_dissociation_enthalpy_kj_per_mol": 531.0}
{"bond": "C-H", "radicals_formed": "CC(=O)C[C](CCBr)C(F)(F)F + [H] (hydrogen atom)", "bond_dissociation_enthalpy_kj_per_mol": 413.9}
{"bond": "C-C", "radicals_formed": "CC(=O)C[CH]CCBr + F[C](F)F", "bond_dissociation_enthalpy_kj_per_mol": 413.2}
{"bond": "C-H", "radicals_formed": "CC(=O)CC(C[CH]Br)C(F)(F)F + [H] (hydrogen atom)", "bond_dissociation_enthalpy_kj_per_mol": 408.5}
{"bond": "C-H", "radicals_formed": "CC(=O)CC([CH]CBr)C(F)(F)F + [H] (hydrogen atom)", "bond_dissociation_enthalpy_kj_per_mol": 403.5}
{"bond": "C-H", "radicals_formed": "[CH2]C(=O)CC(CCBr)C(F)(F)F + [H] (hydrogen atom)", "bond_dissociation_enthalpy_kj_per_mol": 403.4}
{"bond": "C-H", "radicals_formed": "CC(=O)[CH]C(CCBr)C(F)(F)F + [H] (hydrogen atom)", "bond_dissociation_enthalpy_kj_per_mol": 388.7}
{"bond": "C-C", "radicals_formed": "[CH2]C(CC(C)=O)C(F)(F)F + [CH2]Br", "bond_dissociation_enthalpy_kj_per_mol": 373.8}
{"bond": "C-C", "radicals_formed": "CC(=O)C[CH]C(F)(F)F + [CH2]CBr", "bond_dissociation_enthalpy_kj_per_mol": 366.2}
{"bond": "C-C", "radicals_formed": "[CH3] (methyl radical) + O=[C]CC(CCBr)C(F)(F)F", "bond_dissociation_enthalpy_kj_per_mol": 360.9}
{"bond": "C-C", "radicals_formed": "[CH2]C(C)=O + FC(F)(F)[CH]CCBr", "bond_dissociation_enthalpy_kj_per_mol": 355.1}
{"bond": "C-C", "radicals_formed": "C[C]=O (acetyl radical) + [CH2]C(CCBr)C(F)(F)F", "bond_dissociation_enthalpy_kj_per_mol": 349.7}
{"bond": "C-Br", "radicals_formed": "[CH2]CC(CC(C)=O)C(F)(F)F + [Br] (bromine atom)", "bond_dissociation_enthalpy_kj_per_mol": 294.2}